Isomers (computed, gas phase, 298.15 K)

**C6H13NO5S (±0.2 kcal/mol)**

| isomer | ΔH relative to the lowest isomer listed (kcal/mol) |
| --- | --- |
| CN(C)[C@@H]1CO[C@@H](OS(=O)(=O)O)C1 | 0.0 |
| CN(C)[C@@H]1CO[C@H](OS(=O)(=O)O)C1 | 0.9 |

**C8H12N2S (±0.2 kcal/mol)**

| isomer | ΔH relative to the lowest isomer listed (kcal/mol) |
| --- | --- |
| C=C[C@@H](CN)S/C=C/CC#N | 0.0 |
| C=C[C@@H](CN)S/C=C\CC#N | 0.2 |

**C7H11FO2 (±0.5 kcal/mol)**

| isomer | ΔH relative to the lowest isomer listed (kcal/mol) |
| --- | --- |
| CC(C)[C@@H]1C[C@@H](F)OC1=O | 0.0 |
| CC(C)[C@@H]1C[C@H](F)C(=O)O1 | 9.1 |
| CO[C@@H]1C[C@@H](F)CCC1=O | 24.7 |
| CC(=O)[C@@H]1CCC[C@@H](F)O1 | 13.9 |
| CO[C@@H]1CCC(=O)[C@@H](F)C1 | 27.0 |
| O=C1CC[C@@H](F)C[C@@H]1CO | 12.0 |
| O=C1CC[C@@H](CO)C[C@@H]1F | 18.7 |
| O=C1[C@H](CF)CC[C@@H]1CO | 19.0 |

**C8H14O3Si (±0.2 kcal/mol)**

| isomer | ΔH relative to the lowest isomer listed (kcal/mol) |
| --- | --- |
| C[Si](C)(C)CC(=O)/C=C/C(=O)O | 0.0 |
| C[Si](C)(C)CC(=O)/C=C\C(=O)O | 1.9 |

**C17H23N5O2 (±1 kcal/mol)**

| isomer | ΔH relative to the lowest isomer listed (kcal/mol) |
| --- | --- |
| CN(C)c1ccc(Cc2ncnc(C(=O)N3CCCCCC3)n2)o1 | 23.6 |
| O=C(Nc1ccc[nH]1)c1cc(OCCNC2CCCCC2)ncn1 | 0.0 |
| COc1nncc(Nc2ccc[nH]2)c1O[C@@H]1CC[C@H]2NCCC[C@@H]21 | 50.6 |
| COC(=O)c1ncc(C(C)C)c2nnc(N[C@@H]3CCCNC3)cc12 | 24.0 |
| CN(C)c1ccc(NC(=O)[C@@H]2CCOC2)c(CCn2cncn2)c1 | 19.6 |

**C11H13NS (±0.2 kcal/mol)**

| isomer | ΔH relative to the lowest isomer listed (kcal/mol) |
| --- | --- |
| CC#C/C=C\N(C)Cc1cccs1 | 0.9 |
| CC#C/C=C/N(C)Cc1cccs1 | 0.0 |